## Reaction enthalpies from bond strengths (calculated, isolated molecules, 298.15 K, bond dissociation enthalpies in kcal/mol, ±0.6 kcal/mol)

C=CC(OC(=O)CCO)c1ccccc1 + ammonia (N) -> NC(=O)CCO + C=CC(O)c1ccccc1: ΔH 2.4 kcal/mol
  broken: C-O in C=CC(OC(=O)CCO)c1ccccc1 102.2, N-H in ammonia (N) 107.2
  formed: C-N in NC(=O)CCO 100.3, O-H in C=CC(O)c1ccccc1 106.7

CCCC=CCCc1ccccc1 + hydrogen chloride (Cl) -> ClCCC=CCCc1ccccc1 + methane (C): ΔH 2.9 kcal/mol
  broken: C-C in CCCC=CCCc1ccccc1 90.1, Cl-H in hydrogen chloride (Cl) 103.0
  formed: C-Cl in ClCCC=CCCc1ccccc1 85.5, C-H in methane (C) 104.7